# Calculated tautomers (gas phase, 298.15 K, from a machine-learned potential, ±1.5 kJ/mol)

| tautomer A | tautomer B | ΔH (A to B) (kJ/mol) | ΔG (A to B) (kJ/mol) | B at equilibrium (%) |
| --- | --- | --- | --- | --- |
| FC(F)(F)CC=CS | FC(F)(F)CCC=S | 6.3 | 8.4 | 3 |